Bonds broken and formed, computed (gas phase, 298.15 K, bond dissociation enthalpies in kcal/mol, ±0.5 kcal/mol)

CC(C)N(O)C(=O)O + hydrogen, [H][H] -> water, O + CC(C)NC(=O)O: ΔH -56.5 kcal/mol
  broken: O-N in CC(C)N(O)C(=O)O 66.5, H-H in hydrogen, [H][H] 104.1
  formed: O-H in water, O 118.6, N-H in CC(C)NC(=O)O 108.5

O=[N+]([O-])C1CCCC(Br)N1 + ammonia, N -> N[N+](=O)[O-] + BrC1CCCCN1: ΔH 18.0 kcal/mol
  broken: N-C in O=[N+]([O-])C1CCCC(Br)N1 55.9, N-H in ammonia, N 107.2
  formed: N-N in N[N+](=O)[O-] 51.5, C-H in BrC1CCCCN1 93.6